## Conformers of CCO[C@](N)(c1ncc(Cl)[nH]1)[C@@H](CNCn1ncnn1)[C@H](F)SC, calculated (isolated molecules, atoms numbered as in the SMILES, hydrogens last, from a machine-learned potential, ±0.1 kcal/mol)

| conformer | shape | energy above the lowest (kcal/mol) |
| --- | --- | --- |
| 1 | C1-C2-O3-C4 -173°; C2-O3-C4-N5 -55°; O3-C4-N5-H30 -63°; O3-C4-C6-N7 157°; O3-C4-C12-C13 43° | 0.00 |
| 2 | C1-C2-O3-C4 76°; C2-O3-C4-N5 143°; O3-C4-N5-H30 154°; O3-C4-C6-N7 -87°; O3-C4-C12-C13 -168° | 0.53 |
| 3 | C1-C2-O3-C4 72°; C2-O3-C4-N5 35°; O3-C4-N5-H30 102°; O3-C4-C6-N7 142°; O3-C4-C12-C13 170°; hydrogen bond N5-H···N7 2.22 Å | 1.02 |
| 4 | C1-C2-O3-C4 172°; C2-O3-C4-N5 -61°; O3-C4-N5-H30 164°; O3-C4-C6-N7 149°; O3-C4-C12-C13 144° | 1.47 |
| 5 | C1-C2-O3-C4 167°; C2-O3-C4-N5 41°; O3-C4-N5-H30 98°; O3-C4-C6-N7 163°; O3-C4-C12-C13 -63°; hydrogen bond N5-H···N14 2.07 Å | 3.17 |